**Enthalpies of isomers, calculated (gas phase, 298.15 K, machine-learned potential, ±1 kJ/mol)**

C11H16FN3O2S2

| isomer | ΔH relative to the lowest isomer listed (kJ/mol) |
| --- | --- |
| CO[C@H](S[C@@H]1CC[C@@H](F)C1)c1ncnc(SCO)n1 | 5 |
| CO[C@H](S[C@@H]1CC[C@H](F)C1)c1ncnc(SCO)n1 | 5 |
| CO[C@H](S[C@H]1CC[C@@H](F)C1)c1ncnc(SCO)n1 | 0 |
| CO[C@H](S[C@H]1CC[C@H](F)C1)c1ncnc(SCO)n1 | 0 |

C10H15F

| isomer | ΔH relative to the lowest isomer listed (kJ/mol) |
| --- | --- |
| CC(C)(C)[C@@H]1C=C[C@H](F)C=C1 | 2 |
| CC(C)(C)[C@@H]1C=C[C@@H](F)C=C1 | 0 |

C6H8N2O3

| isomer | ΔH relative to the lowest isomer listed (kJ/mol) |
| --- | --- |
| CC(=O)N/C=C\C=N/C(=O)O | 33 |
| CC(=O)N/C=C/C=N\C(=O)O | 31 |
| CC(=O)N/C=C/C=N/C(=O)O | 22 |
| CC(=O)N/C=C\C=N\C(=O)O | 0 |

C16H22N2O4

| isomer | ΔH relative to the lowest isomer listed (kJ/mol) |
| --- | --- |
| COc1c([C@H](N)C#CC2CCCCC2)ccn1[C@@H](O)C(=O)O | 0 |
| COc1c([C@H](N)C#CC2CCCCC2)ccn1[C@H](O)C(=O)O | 0 |